Isomers (computed, isolated molecules, 298.15 K)

**C8H10N2S2 (±2 kJ/mol)**

{"isomer": "Cc1ccc(NC(=S)NS)cc1", "enthalpy_above_the_lowest_of_these_kj_per_mol": 0.0}
{"isomer": "CSNC(=S)Nc1ccccc1", "enthalpy_above_the_lowest_of_these_kj_per_mol": 1.3}
{"isomer": "S=C(NS)NCc1ccccc1", "enthalpy_above_the_lowest_of_these_kj_per_mol": 2.6}
{"isomer": "c1nc2c(s1)CS[C@@H]1NCC[C@H]21", "enthalpy_above_the_lowest_of_these_kj_per_mol": 5.8}

**C6H10O2S2 (±0.8 kJ/mol)**

{"isomer": "CS(=O)(=O)[C@@H]1[C@H]2CCS[C@H]21", "enthalpy_above_the_lowest_of_these_kj_per_mol": 0.0}
{"isomer": "CS(=O)(=O)[C@@H]1[C@@H]2CCS[C@@H]21", "enthalpy_above_the_lowest_of_these_kj_per_mol": 21.8}

**C13H11NO2 (±1.1 kJ/mol)**

{"isomer": "O=C(/C=C/c1ccco1)Cc1ccncc1", "enthalpy_above_the_lowest_of_these_kj_per_mol": 0.0}
{"isomer": "O=C(/C=C\\c1ccco1)Cc1ccncc1", "enthalpy_above_the_lowest_of_these_kj_per_mol": 22.1}